# Computed bonds broken and formed (isolated molecules, 298.15 K, bond dissociation enthalpies in kJ/mol, from a machine-learned potential, ±2 kJ/mol)

CCC#CCC(C)(C)C + chloromethane (CCl) -> ethane (CC) + CC(C)(C)CC#CCCl
Broken: C-C in CCC#CCC(C)(C)C 327, C-Cl in chloromethane (CCl) 350
Formed: C-C in ethane (CC) 377, C-Cl in CC(C)(C)CC#CCCl 293
ΔH = 677 - 670 = 7 kJ/mol